## Calculated vibrations (isolated molecules, harmonic)

### NS(=O)(=O)c1ccc(Br)cc1C[C@@H]1COC[C@H](CCO)C1, C14H20BrNO4S

Frequencies (harmonic, cm-1): 18, 28, 36, 47, 58, 75, 108, 118, 136, 152, 155, 164, 205, 215, 219, 244, 257, 282, 293, 321, 330, 376, 390, 414, 423, 427, 440, 449, 453, 510, 514, 535, 560, 587, 608, 628, 664, 714, 745, 824, 842, 864, 868, 878, 894, 902, 912, 927, 950, 980, 989, 990, 1023, 1055, 1077, 1089, 1097, 1115, 1117, 1137, 1143, 1151, 1158, 1166, 1180, 1199, 1214, 1218, 1237, 1277, 1290, 1293, 1305, 1315, 1324, 1336, 1349, 1374, 1376, 1389, 1396, 1398, 1404, 1417, 1422, 1423, 1425, 1475, 1489, 1491, 1499, 1505, 1510, 1516, 1593, 1603, 1629, 2956, 2960, 3002, 3012, 3018, 3023, 3025, 3036, 3053, 3068, 3086, 3092, 3140, 3148, 3195, 3213, 3226, 3524, 3636, 3844
Zero-point energy: 880.3 kJ/mol
Entropy at 298.15 K (vibrations below 60 cm^-1 counted as 60): 639.6 J/(mol K)
Rotational constants (GHz): 0.237, 0.132, 0.101

### NS(=O)(=O)c1ccc(C(=O)Nc2cccnc2)nn1, C10H9N5O3S

Frequencies (harmonic, cm-1): 21, 30, 43, 61, 74, 85, 150, 181, 184, 242, 252, 295, 327, 332, 362, 379, 401, 414, 449, 494, 514, 523, 552, 579, 600, 643, 649, 671, 684, 720, 729, 778, 808, 822, 849, 888, 902, 910, 924, 966, 1007, 1024, 1038, 1062, 1063, 1092, 1096, 1136, 1158, 1163, 1187, 1216, 1223, 1255, 1283, 1317, 1364, 1377, 1431, 1441, 1456, 1520, 1583, 1594, 1600, 1615, 1633, 1642, 1751, 3143, 3185, 3207, 3217, 3230, 3252, 3535, 3551, 3650
Zero-point energy: 525.1 kJ/mol
Entropy at 298.15 K (vibrations below 60 cm^-1 counted as 60): 543.9 J/(mol K)
Rotational constants (GHz): 1.238, 0.124, 0.116

### NS(=O)(=O)c1ccc(C(=O)Nc2cnoc2)cn1, C9H8N4O4S

Frequencies (harmonic, cm-1): 26, 36, 51, 58, 86, 93, 148, 177, 196, 234, 294, 310, 348, 368, 369, 395, 410, 444, 461, 495, 505, 552, 580, 604, 639, 655, 662, 718, 737, 784, 796, 835, 872, 883, 894, 910, 916, 927, 955, 1015, 1034, 1043, 1094, 1132, 1137, 1139, 1161, 1213, 1223, 1272, 1290, 1295, 1331, 1388, 1399, 1430, 1485, 1503, 1582, 1596, 1608, 1635, 1674, 1741, 3166, 3210, 3228, 3245, 3321, 3533, 3650, 3653
Zero-point energy: 477.6 kJ/mol
Entropy at 298.15 K (vibrations below 60 cm^-1 counted as 60): 532.3 J/(mol K)
Rotational constants (GHz): 1.530, 0.132, 0.125

### NS(=O)(=O)c1ccc(C(F)F)cc1, C7H7F2NO2S

Frequencies (harmonic, cm-1): 18, 34, 64, 132, 171, 175, 229, 231, 329, 380, 407, 417, 437, 472, 485, 537, 561, 580, 635, 638, 694, 757, 823, 860, 896, 909, 986, 999, 1039, 1089, 1110, 1111, 1125, 1141, 1198, 1205, 1254, 1316, 1333, 1391, 1406, 1416, 1438, 1538, 1589, 1627, 1657, 3087, 3205, 3206, 3219, 3220, 3542, 3659
Zero-point energy: 370.7 kJ/mol
Entropy at 298.15 K (vibrations below 60 cm^-1 counted as 60): 456.7 J/(mol K)
Rotational constants (GHz): 2.058, 0.324, 0.300

### NS(=O)(=O)c1ccc(/C=C/c2ccccc2)cc1, C14H13NO2S

Frequencies (harmonic, cm-1): 14, 27, 31, 48, 86, 111, 148, 160, 187, 216, 241, 296, 359, 366, 389, 408, 410, 442, 461, 493, 515, 544, 565, 593, 627, 634, 642, 700, 710, 730, 764, 832, 835, 848, 853, 876, 889, 897, 931, 976, 987, 989, 992, 1006, 1017, 1034, 1050, 1092, 1102, 1124, 1129, 1174, 1194, 1201, 1207, 1221, 1243, 1293, 1326, 1330, 1344, 1355, 1367, 1411, 1437, 1485, 1530, 1538, 1590, 1612, 1626, 1645, 1651, 1688, 3152, 3161, 3173, 3182, 3183, 3192, 3195, 3200, 3210, 3212, 3216, 3538, 3654
Zero-point energy: 634.7 kJ/mol
Entropy at 298.15 K (vibrations below 60 cm^-1 counted as 60): 538.2 J/(mol K)
Rotational constants (GHz): 1.697, 0.114, 0.110

### NS(=O)(=O)c1ccc(CCC[C@@]2(F)CCN[C@@H]2F)cc1, C13H18F2N2O2S

Frequencies (harmonic, cm-1): 12, 14, 21, 41, 53, 83, 100, 123, 147, 162, 169, 191, 213, 238, 291, 310, 325, 342, 353, 393, 411, 422, 435, 457, 463, 508, 531, 538, 583, 604, 630, 642, 668, 676, 736, 759, 769, 810, 827, 850, 857, 889, 894, 900, 949, 962, 978, 986, 994, 1010, 1026, 1037, 1040, 1084, 1092, 1120, 1124, 1139, 1156, 1172, 1190, 1195, 1204, 1226, 1234, 1242, 1256, 1281, 1305, 1322, 1326, 1333, 1351, 1354, 1369, 1376, 1411, 1413, 1427, 1440, 1472, 1477, 1495, 1498, 1501, 1535, 1543, 1589, 1622, 1650, 3028, 3040, 3041, 3050, 3083, 3084, 3088, 3090, 3102, 3133, 3140, 3175, 3178, 3210, 3212, 3540, 3608, 3656
Zero-point energy: 809.9 kJ/mol
Entropy at 298.15 K (vibrations below 60 cm^-1 counted as 60): 601.8 J/(mol K)
Rotational constants (GHz): 0.621, 0.129, 0.119